## Geometry and vibrations, computed (isolated molecules, Å, at the energy minimum)

### ClC1CCOCC1, C5H9ClO

Vibrational wavenumbers, cm⁻¹: 147, 240, 257, 342, 357, 445, 478, 571, 780, 831, 857, 918, 922, 1004, 1030, 1048, 1134, 1138, 1181, 1200, 1258, 1268, 1296, 1331, 1336, 1380, 1382, 1394, 1422, 1479, 1494, 1504, 1514, 2980, 2983, 3055, 3056, 3073, 3109, 3114, 3117, 3119
Zero-point energy: 3.753 eV
Entropy at 298.15 K (vibrations below 60 cm^-1 counted as 60): 336.9 J/(mol K)
Rotational constants (GHz): 4.704, 1.411, 1.155

16
ClC1CCOCC1 C5H9ClO
H -0.30 -1.58 1.10
H 1.38 -1.78 0.59
H 0.29 1.92 -0.59
H -1.26 0.49 -1.90
H 1.11 0.04 2.31
C -1.01 0.21 -0.88
C 0.88 0.21 1.26
C 0.11 -0.81 -0.85
C 0.53 -1.10 0.57
H -1.37 2.17 -0.03
C -0.56 1.44 -0.09
H 1.75 0.67 0.78
H 0.96 -0.45 -1.43
Cl -0.41 -2.32 -1.68
O -0.21 1.11 1.24
H -1.90 -0.21 -0.41

### FC(F)(F)C1CCOCC1, C6H9F3O

Vibrational wavenumbers, cm⁻¹: 71, 112, 175, 242, 269, 295, 388, 398, 465, 475, 552, 567, 576, 709, 831, 834, 869, 936, 937, 1009, 1037, 1052, 1118, 1136, 1173, 1192, 1197, 1222, 1279, 1290, 1316, 1328, 1331, 1372, 1387, 1390, 1425, 1434, 1484, 1499, 1504, 1515, 2978, 2981, 3041, 3055, 3058, 3109, 3112, 3117, 3119
Zero-point energy: 4.151 eV
Entropy at 298.15 K (vibrations below 60 cm^-1 counted as 60): 385.2 J/(mol K)
Rotational constants (GHz): 2.606, 0.876, 0.767

19
FC(F)(F)C1CCOCC1 C6H9F3O
H -2.32 -0.03 0.35
H -0.34 -1.32 -0.71
H 0.35 0.25 1.81
H 0.97 0.36 -1.94
C -0.35 -0.31 1.18
C 1.58 -1.46 0.07
F 2.15 -1.81 -1.09
H 1.34 1.21 -0.44
H -1.44 0.83 -1.66
C -1.57 0.55 0.91
C 0.32 -0.66 -0.14
F 2.50 -0.78 0.77
F 1.34 -2.59 0.75
O -1.24 1.72 0.19
C -0.70 1.40 -1.08
H -2.03 0.88 1.84
C 0.59 0.60 -0.95
H -0.64 -1.21 1.72
H -0.52 2.35 -1.58